# Calculated reaction energies (isolated molecules, 298.15 K, ±0.03 eV)

| reaction | type | ΔH (eV) | Gibbs energy of reaction (eV) | log10 K |
| --- | --- | --- | --- | --- |
| CC(C)(C)COC(=O)C(N)CN + ClCl -> CC(C)(C)C(Cl)OC(=O)C(N)CN + Cl | chlorination of a saturated carbon | -1.345 | -1.283 | 21.7 |